**Enthalpies of isomers, calculated (isolated molecules, 298.15 K, ±0.2 kcal/mol)**

**C15H19N3O2S**

| isomer | relative enthalpy (kcal/mol) |
| --- | --- |
| NNc1ccc2c(N)cc([C@H](O)[C@H]3CCSCO3)cc2c1 | 1.9 |
| NNc1ccc2c(N)cc([C@H](O)[C@@H]3CCSCO3)cc2c1 | 0.0 |

**C5H10OSi**

| isomer | relative enthalpy (kcal/mol) |
| --- | --- |
| C=CCO/C=C\[SiH3] | 2.1 |
| C=CCO/C=C/[SiH3] | 0.0 |

**C12H11NO3**

| isomer | relative enthalpy (kcal/mol) |
| --- | --- |
| N#Cc1ccc(C/C(O)=C\CC(=O)O)cc1 | 3.6 |
| N#Cc1ccc(C/C(O)=C/CC(=O)O)cc1 | 0.0 |

**C6H13NO2S**

| isomer | relative enthalpy (kcal/mol) |
| --- | --- |
| CC(C)[C@]1(S)C[C@@]1(O)NO | 0.0 |
| CC(C)[C@]1(S)C[C@]1(O)NO | 1.6 |

**C6H12O5**

| isomer | relative enthalpy (kcal/mol) |
| --- | --- |
| COC(=O)C[C@H](O)[C@H](O)OC | 0.0 |
| COC(=O)C[C@H](O)[C@@H](O)OC | 0.6 |

**C16H19BrClN3OS2**

| isomer | relative enthalpy (kcal/mol) |
| --- | --- |
| O/N=C/[C@]12CCC[C@H]1[C@@H](/C=N/CNc1cccc(Br)c1)S[C@H](Cl)S2 | 1.7 |
| O/N=C/[C@]12CCC[C@@H]1[C@H](/C=N\CNc1cccc(Br)c1)S[C@@H](Cl)S2 | 11.0 |
| O/N=C/[C@]12CCC[C@H]1[C@@H](/C=N/CNc1cccc(Br)c1)S[C@@H](Cl)S2 | 0.0 |
| O/N=C/[C@]12CCC[C@H]1[C@@H](/C=N\CNc1cccc(Br)c1)S[C@@H](Cl)S2 | 2.3 |